Geometry (calculated, isolated molecules, Å, at the energy minimum)

CS/C=C/C=C/C=C\CCO, C9H14OS

25
C9H14OS
H 2.513 -0.326 -5.392
C -0.737 1.497 1.160
H 0.531 1.422 -1.192
C -1.366 1.480 2.351
H -1.179 -1.019 4.699
C 1.209 -0.574 -2.837
C -0.428 0.345 0.339
H 0.832 -0.814 -5.737
H -0.652 0.660 4.854
H -2.001 -0.573 2.414
S 1.714 -1.940 -3.793
H -0.715 -0.638 0.695
O 0.414 -0.563 3.563
C 1.811 -1.156 -5.412
H -0.429 2.458 0.761
H 2.176 -1.910 -6.104
C -1.832 0.265 3.090
C -0.811 -0.158 4.144
H 0.241 -1.671 -1.326
C 0.547 -0.690 -1.672
H -1.510 2.430 2.855
H 0.712 0.149 2.989
H -2.778 0.481 3.591
H 1.512 0.402 -3.203
C 0.224 0.442 -0.838

Rotational constants (GHz): 2.716, 0.246, 0.233

CS/C=C/C=C/C=C/NC(C)=O, C9H13NOS

25
C9H13NOS
H -3.048 3.074 -4.018
H 4.645 -2.426 5.285
C -3.774 2.265 -3.977
H -4.008 1.933 -4.984
H 1.581 0.596 0.843
H 3.214 -0.313 2.467
H -0.068 1.493 -0.786
H 1.157 -2.401 1.553
C 1.641 -1.432 1.603
C 4.048 -1.724 4.709
C -3.293 1.079 -3.181
C -1.624 0.325 -1.597
C -0.549 0.520 -0.816
H 3.207 -1.387 5.309
H -0.473 -1.497 -0.047
C 2.721 -1.277 2.390
C 1.090 -0.371 0.796
H -2.140 -0.622 -1.659
H -4.692 2.636 -3.525
H -1.762 2.219 -2.421
N -2.184 1.308 -2.403
S 3.479 -2.598 3.239
C 0.012 -0.527 -0.000
O -3.852 0.002 -3.211
H 4.671 -0.877 4.429

Rotational constants (GHz): 5.297, 0.155, 0.151